Conformers (calculated, isolated molecules, atoms numbered as in the SMILES, hydrogens last, machine-learned potential, ±0.004 eV):

CP(C)[C@H]1C[C@H](/C=N\O)[C@@H]2CCCCCC[C@H]2N1

conformer	shape	energy above the lowest (eV)
1	C1-P2-C4-C5 162°; C5-C6-C7-N8 76°; C7-N8-O9-H30 178°; P2 on C4 equatorial; C7 on C6 axial; C11 on C10 equatorial; C16 on C17 equatorial	0.000
2	C1-P2-C4-C5 163°; C5-C6-C7-N8 122°; C7-N8-O9-H30 -179°; P2 on C4 equatorial; C7 on C6 axial; C11 on C10 equatorial; C16 on C17 equatorial	0.033
3	C1-P2-C4-C5 60°; C5-C6-C7-N8 76°; C7-N8-O9-H30 178°; P2 on C4 equatorial; C7 on C6 axial; C11 on C10 equatorial; C16 on C17 equatorial	0.064
4	C1-P2-C4-C5 -81°; C5-C6-C7-N8 123°; C7-N8-O9-H30 -179°; P2 on C4 equatorial; C7 on C6 axial; C11 on C10 equatorial; C16 on C17 equatorial	0.070
5	C1-P2-C4-C5 -72°; C5-C6-C7-N8 129°; C7-N8-O9-H30 -179°; P2 on C4 equatorial; C7 on C6 axial; C11 on C10 equatorial; C16 on C17 equatorial	0.090

CP(C)[C@H]1C[C@H](C=O)[C@H](C(F)(F)F)[C@]1(C)CC(N)=O

conformer	shape	energy above the lowest (eV)
1	C1-P2-C4-C5 159°; C5-C6-C7-O8 -10°; C6-C9-C10-F11 56°; C9-C14-C16-C17 -158°; C14-C16-C17-N18 122°	0.000
2	C1-P2-C4-C5 -38°; C5-C6-C7-O8 0°; C6-C9-C10-F11 -57°; C9-C14-C16-C17 60°; C14-C16-C17-N18 177°	0.057
3	C1-P2-C4-C5 65°; C5-C6-C7-O8 124°; C6-C9-C10-F11 -56°; C9-C14-C16-C17 60°; C14-C16-C17-N18 174°	0.081
4	C1-P2-C4-C5 159°; C5-C6-C7-O8 -7°; C6-C9-C10-F11 58°; C9-C14-C16-C17 -174°; C14-C16-C17-N18 -95°	0.104